# Electron affinities of radicals, calculated (isolated molecules, 298.15 K, ±1.9 kJ/mol)

| radical | anion | electron affinity (kJ/mol) |
| --- | --- | --- |
| FCSC[S] | FCSC[S-] | 250.2 |
| N#C[CH]CSCCCO | N#C[CH-]CSCCCO | 216.9 |
| N#CCCSCCC[O] | N#CCCSCCC[O-] | 254.0 |
| N#C[CH]CSCCN | N#C[CH-]CSCCN | 181.1 |
| N#CCCSCC[NH] | N#CCCSCC[NH-] | 156.7 |
| N#C[CH]CSCN | N#C[CH-]CSCN | 189.3 |
| N#C[CH]SCBr | N#C[CH-]SCBr | 219.1 |
| N#C[CH]SCC(=O)O | N#C[CH-]SCC(=O)O | 227.2 |
| N#CCS[CH]C(=O)O | N#CCS[CH-]C(=O)O | 241.5 |
| N#CCSCC([O])=O | N#CCSCC(=O)[O-] | 393.5 |